# Electron affinities of radicals, calculated (isolated molecules, 298.15 K, from a machine-learned potential, ±1.9 kJ/mol)

radical: anion; electron affinity (kJ/mol)
- CC(C)C[N]C(=O)CF: CC(C)C[N-]C(=O)CF; 285.8
- CC(C)CNC(=O)[CH]F: CC(C)CNC(=O)[CH-]F; 139.5
- [N-]=[N+]=CCC([O])CF: [N-]=[N+]=CCC([O-])CF; 259.7
- [NH]CCCO[N+](=O)[O-]: [NH-]CCCO[N+](=O)[O-]; 119.7
- [O]CC1CCCCN1: [O-]CC1CCCCN1; 195.7
- OCC1CCCC[N]1: OCC1CCCC[N-]1; 111.4
- [NH]C1NC(=O)NC1=O: [NH-]C1NC(=O)NC1=O; 192.9
- N[C]1NC(=O)NC1=O: N[c-]1[nH]c(=O)[nH]c1=O; 138.0
- NC1[N]C(=O)NC1=O: NC1[N-]C(=O)NC1=O; 325.9
- [O]OCC=CCS: [O-]OCC=CCS; 145.9
- OOCC=CC[S]: OOCC=CC[S-]; 257.2